Computed reaction enthalpies from bond strengths (isolated molecules, 298.15 K, bond dissociation enthalpies in kJ/mol, ±2 kJ/mol)

CC#CC(C)F + [H][H] → F + CC#CCC: ΔH -83 kJ/mol
  broken: F-C in CC#CC(C)F 422, H-H in [H][H] 435
  formed: F-H in F 570, C-H in CC#CCC 370

C=CC1CCCN1C#Cc1ccncc1 + Cl → C=CC1CCCN1C#Cc1ccnc(Cl)c1 + [H][H]: ΔH 54 kJ/mol
  broken: C-H in C=CC1CCCN1C#Cc1ccncc1 448, Cl-H in Cl 431
  formed: C-Cl in C=CC1CCCN1C#Cc1ccnc(Cl)c1 390, H-H in [H][H] 435